Isomers of C6H8BrF (computed, isolated molecules, 298.15 K, machine-learned potential, ±0.18 kcal/mol)

isomer: ΔH relative to the lowest isomer listed (kcal/mol)
F[C@H]1CCC=C[C@@H]1Br: 0.0
F[C@H]1CCC=C[C@H]1Br: 1.2